Relaxed molecules, calculated positions (Å). Atoms in the order of the SMILES, hydrogens last

CSCNC(=O)COC(F)(F)F:

| atom | x (Å) | y (Å) | z (Å) |
| --- | --- | --- | --- |
| C1 | -1.898 | 1.852 | -1.557 |
| S2 | -2.399 | 2.076 | 0.159 |
| C3 | -0.774 | 1.986 | 0.939 |
| N4 | -0.141 | 0.695 | 0.826 |
| C5 | 0.878 | 0.483 | -0.033 |
| O6 | 1.407 | 1.340 | -0.715 |
| C7 | 1.389 | -0.939 | -0.129 |
| O8 | 0.636 | -1.794 | 0.740 |
| C9 | 0.971 | -3.093 | 0.693 |
| F10 | 0.800 | -3.617 | -0.522 |
| F11 | 2.248 | -3.298 | 1.026 |
| F12 | 0.205 | -3.746 | 1.545 |
| H13 | -1.192 | 2.623 | -1.855 |
| H14 | -2.800 | 1.928 | -2.159 |
| H15 | -1.455 | 0.870 | -1.706 |
| H16 | -0.105 | 2.716 | 0.493 |
| H17 | -0.933 | 2.233 | 1.987 |
| H18 | -0.562 | -0.101 | 1.273 |
| H19 | 2.441 | -0.945 | 0.154 |
| H20 | 1.289 | -1.267 | -1.162 |

Bonds of each atom but hydrogen, with their lengths:
C1: S2 1.802, H13 1.087, H14 1.087, H15 1.088
S2: C1 1.802, C3 1.805
C3: S2 1.805, N4 1.442, H16 1.086, H17 1.088
N4: C3 1.442, C5 1.350, H18 1.005
C5: N4 1.350, O6 1.216, C7 1.514
O6: C5 1.216
C7: C5 1.514, O8 1.433, H19 1.089, H20 1.088
O8: C7 1.433, C9 1.342
C9: O8 1.342, F10 1.334, F11 1.336, F12 1.319
F10: C9 1.334
F11: C9 1.336
F12: C9 1.319

O=[N+]([O-])N1CCO[C@H](Cc2ccccc2)C1:

| atom | x (Å) | y (Å) | z (Å) |
| --- | --- | --- | --- |
| O1 | 2.884 | 0.576 | -1.851 |
| N2 | 2.652 | -0.591 | -2.115 |
| O3 | 3.316 | -1.304 | -2.849 |
| N4 | 1.559 | -1.180 | -1.484 |
| C5 | 1.034 | -2.350 | -2.176 |
| C6 | -0.018 | -2.981 | -1.288 |
| O7 | -1.031 | -2.057 | -0.948 |
| C8 | -0.488 | -0.973 | -0.213 |
| C9 | -1.647 | -0.073 | 0.185 |
| C10 | -1.218 | 1.036 | 1.107 |
| C11 | -0.965 | 0.770 | 2.453 |
| C12 | -0.527 | 1.774 | 3.307 |
| C13 | -0.335 | 3.065 | 2.824 |
| C14 | -0.588 | 3.342 | 1.486 |
| C15 | -1.026 | 2.332 | 0.635 |
| C16 | 0.545 | -0.227 | -1.041 |
| H17 | 0.595 | -2.061 | -3.137 |
| H18 | 1.846 | -3.048 | -2.356 |
| H19 | 0.454 | -3.368 | -0.378 |
| H20 | -0.499 | -3.801 | -1.814 |
| H21 | 0.004 | -1.363 | 0.688 |
| H22 | -2.099 | 0.334 | -0.720 |
| H23 | -2.395 | -0.703 | 0.667 |
| H24 | -1.120 | -0.232 | 2.836 |
| H25 | -0.339 | 1.552 | 4.348 |
| H26 | 0.004 | 3.848 | 3.487 |
| H27 | -0.445 | 4.343 | 1.103 |
| H28 | -1.224 | 2.555 | -0.407 |
| H29 | 1.021 | 0.544 | -0.445 |
| H30 | 0.056 | 0.239 | -1.905 |

Bonds of each atom but hydrogen, with their lengths:
O1: N2 1.219
N2: O1 1.219, O3 1.220, N4 1.393
O3: N2 1.220
N4: N2 1.393, C5 1.457, C16 1.460
C5: N4 1.457, C6 1.514, H17 1.095, H18 1.086
C6: C5 1.514, O7 1.413, H19 1.096, H20 1.086
O7: C6 1.413, C8 1.418
C8: O7 1.418, C9 1.520, C16 1.520, H21 1.098
C9: C8 1.520, C10 1.505, H22 1.090, H23 1.090
C10: C9 1.505, C11 1.395, C15 1.393
C11: C10 1.395, C12 1.389, H24 1.084
C12: C11 1.389, C13 1.392, H25 1.081
C13: C12 1.392, C14 1.390, H26 1.081
C14: C13 1.390, C15 1.391, H27 1.081
C15: C10 1.393, C14 1.391, H28 1.084
C16: N4 1.460, C8 1.520, H29 1.085, H30 1.097

C8 [C@H]: H21, C9, C16 anticlockwise seen from O7